**Computed conformers (isolated molecules, atoms numbered as in the SMILES, hydrogens last, ±0.1 kcal/mol)**

CC(=O)C[C@](N)(O)Cc1ccc(C)cc1:

| conformer | shape | relative energy (kcal/mol) |
| --- | --- | --- |
| 1 | C1-C2-C4-C5 157°; C2-C4-C5-N6 -179°; C4-C5-N6-H21 -175°; C4-C5-O7-H23 -55°; C4-C5-C8-C9 -40°; hydrogen bond O7-H···O3 2.02 Å | 0.00 |
| 2 | C1-C2-C4-C5 162°; C2-C4-C5-N6 175°; C4-C5-N6-H21 -67°; C4-C5-O7-H23 -52°; C4-C5-C8-C9 -173°; hydrogen bond O7-H···O3 1.96 Å | 1.04 |
| 3 | C1-C2-C4-C5 154°; C2-C4-C5-N6 165°; C4-C5-N6-H21 -70°; C4-C5-O7-H23 -38°; C4-C5-C8-C9 58°; hydrogen bond O7-H···O3 1.84 Å | 1.08 |
| 4 | C1-C2-C4-C5 109°; C2-C4-C5-N6 70°; C4-C5-N6-H21 -174°; C4-C5-O7-H23 -178°; C4-C5-C8-C9 178°; hydrogen bond N6-H···O3 2.21 Å | 1.45 |
| 5 | C1-C2-C4-C5 -161°; C2-C4-C5-N6 -66°; C4-C5-N6-H21 64°; C4-C5-O7-H23 165°; C4-C5-C8-C9 42° | 1.91 |

CC(=O)C[C@](N)(O)[Si](C)(C)C:

| conformer | shape | relative energy (kcal/mol) |
| --- | --- | --- |
| 1 | C1-C2-C4-C5 -168°; C2-C4-C5-N6 63°; C4-C5-N6-H17 -180°; C4-C5-O7-H19 59°; C4-C5-Si8-C9 -53°; hydrogen bond O7-H···O3 2.08 Å | 0.00 |
| 2 | C1-C2-C4-C5 -173°; C2-C4-C5-N6 65°; C4-C5-N6-H17 -62°; C4-C5-O7-H19 60°; C4-C5-Si8-C9 67°; hydrogen bond O7-H···O3 2.10 Å | 0.02 |
| 3 | C1-C2-C4-C5 159°; C2-C4-C5-N6 176°; C4-C5-N6-H17 -61°; C4-C5-O7-H19 -53°; C4-C5-Si8-C9 84°; hydrogen bond O7-H···O3 1.99 Å | 0.89 |
| 4 | C1-C2-C4-C5 -117°; C2-C4-C5-N6 55°; C4-C5-N6-H17 -167°; C4-C5-O7-H19 40°; C4-C5-Si8-C9 58°; hydrogen bond O7-H···O3 1.94 Å | 2.83 |

CC(=O)C[C@](N)(O)c1ccc(C)cc1:

| conformer | shape | relative energy (kcal/mol) |
| --- | --- | --- |
| 1 | C1-C2-C4-C5 -168°; C2-C4-C5-N6 63°; C4-C5-N6-H20 177°; C4-C5-O7-H22 58°; C4-C5-C8-C9 -78°; hydrogen bond O7-H···O3 2.06 Å | 0.00 |
| 2 | C1-C2-C4-C5 -166°; C2-C4-C5-N6 62°; C4-C5-N6-H20 176°; C4-C5-O7-H22 58°; C4-C5-C8-C9 -77°; hydrogen bond O7-H···O3 2.04 Å | 0.01 |
| 3 | C1-C2-C4-C5 120°; C2-C4-C5-N6 -178°; C4-C5-N6-H20 175°; C4-C5-O7-H22 -34°; C4-C5-C8-C9 -71°; hydrogen bond O7-H···O3 1.93 Å | 0.41 |
| 4 | C1-C2-C4-C5 -111°; C2-C4-C5-N6 -70°; C4-C5-N6-H20 160°; C4-C5-O7-H22 85°; C4-C5-C8-C9 -90°; hydrogen bond N6-H···O3 2.16 Å | 2.04 |

CC(=O)CC[C@](N)(O)P(C)C:

| conformer | shape | relative energy (kcal/mol) |
| --- | --- | --- |
| 1 | C1-C2-C4-C5 170°; C2-C4-C5-C6 -61°; C4-C5-C6-N7 -156°; C5-C6-N7-H19 -53°; C5-C6-O8-H21 -38°; hydrogen bond O8-H···O3 1.83 Å | 0.00 |
| 2 | C1-C2-C4-C5 161°; C2-C4-C5-C6 -62°; C4-C5-C6-N7 102°; C5-C6-N7-H19 -177°; C5-C6-O8-H21 -180°; hydrogen bond N7-H···O3 2.10 Å | 1.01 |
| 3 | C1-C2-C4-C5 -171°; C2-C4-C5-C6 84°; C4-C5-C6-N7 -62°; C5-C6-N7-H19 87°; C5-C6-O8-H21 154° | 1.19 |
| 4 | C1-C2-C4-C5 -157°; C2-C4-C5-C6 89°; C4-C5-C6-N7 -179°; C5-C6-N7-H19 68°; C5-C6-O8-H21 165° | 1.44 |

CC(=O)CC[C@](N)(O)c1ccccc1:

| conformer | shape | relative energy (kcal/mol) |
| --- | --- | --- |
| 1 | C1-C2-C4-C5 -175°; C2-C4-C5-C6 -85°; C4-C5-C6-N7 175°; C5-C6-N7-H22 -63°; C5-C6-O8-H24 30°; hydrogen bond O8-H···O3 1.97 Å | 0.00 |
| 2 | C1-C2-C4-C5 -170°; C2-C4-C5-C6 -72°; C4-C5-C6-N7 -161°; C5-C6-N7-H22 -65°; C5-C6-O8-H24 -28°; hydrogen bond O8-H···O3 1.81 Å | 0.60 |
| 3 | C1-C2-C4-C5 -150°; C2-C4-C5-C6 79°; C4-C5-C6-N7 -53°; C5-C6-N7-H22 -57°; C5-C6-O8-H24 -170° | 1.27 |
| 4 | C1-C2-C4-C5 -158°; C2-C4-C5-C6 81°; C4-C5-C6-N7 -52°; C5-C6-N7-H22 -51°; C5-C6-O8-H24 54° | 1.43 |
| 5 | C1-C2-C4-C5 176°; C2-C4-C5-C6 84°; C4-C5-C6-N7 65°; C5-C6-N7-H22 171°; C5-C6-O8-H24 -24°; hydrogen bond O8-H···O3 1.94 Å | 1.99 |

CC(=O)CC[C@](N)(O)c1ccco1:

| conformer | shape | relative energy (kcal/mol) |
| --- | --- | --- |
| 1 | C1-C2-C4-C5 158°; C2-C4-C5-C6 86°; C4-C5-C6-N7 55°; C5-C6-N7-H21 -165°; C5-C6-O8-H23 4°; hydrogen bond O8-H···O3 1.80 Å | 0.00 |
| 2 | C1-C2-C4-C5 -155°; C2-C4-C5-C6 84°; C4-C5-C6-N7 179°; C5-C6-N7-H21 -36°; C5-C6-O8-H23 162° | 0.32 |
| 3 | C1-C2-C4-C5 -178°; C2-C4-C5-C6 179°; C4-C5-C6-N7 -62°; C5-C6-N7-H21 -175°; C5-C6-O8-H23 -69° | 0.53 |
| 4 | C1-C2-C4-C5 -107°; C2-C4-C5-C6 -82°; C4-C5-C6-N7 -173°; C5-C6-N7-H21 -66°; C5-C6-O8-H23 -48°; hydrogen bond O8-H···O3 1.85 Å | 1.03 |
| 5 | C1-C2-C4-C5 73°; C2-C4-C5-C6 51°; C4-C5-C6-N7 43°; C5-C6-N7-H21 -46°; C5-C6-O8-H23 159° | 1.56 |